Effects of one substituent (calculated, isolated molecules, 298.15 K, machine-learned potential, ±2 kJ/mol)

Bond dissociation enthalpy

substituent      molecule                     product                              bond dissociation enthalpy (kJ/mol)
methyl           CC1=CCCC1c1ccco1             CC1=CCC[C]1c1ccco1 + [H]             315
4-pyridyl        C1=C(c2ccncc2)C(c2ccco2)CC1  C1=C(c2ccncc2)[C](c2ccco2)CC1 + [H]  323
carboxymethyl    O=C(O)CC1=CCCC1c1ccco1       O=C(O)CC1=CCC[C]1c1ccco1 + [H]       322
trifluoromethyl  FC(F)(F)C1=CCCC1c1ccco1      FC(F)(F)C1=CCC[C]1c1ccco1 + [H]      319
H                C1=CC(c2ccco2)CC1            C1=C[C](c2ccco2)CC1 + [H]            311
cyano            N#CC1=CCCC1c1ccco1           N#CC1=CCC[C]1c1ccco1 + [H]           313
phenyl           C1=C(c2ccccc2)C(c2ccco2)CC1  C1=C(c2ccccc2)[C](c2ccco2)CC1 + [H]  321
dihydroxyboryl   OB(O)C1=CCCC1c1ccco1         OB(O)C1=CCC[C]1c1ccco1 + [H]         310

substituent        molecule                    product                             bond dissociation enthalpy (kJ/mol)
hydroxy            OC(Cl)c1ccccc1              OC(Cl)c1[c]cccc1 + [H]              476
4-cyanophenyl      N#Cc1ccc(C(Cl)c2ccccc2)cc1  N#Cc1ccc(C(Cl)c2[c]cccc2)cc1 + [H]  473
fluoro             FC(Cl)c1ccccc1              FC(Cl)c1[c]cccc1 + [H]              478
ethyl              CCC(Cl)c1ccccc1             CCC(Cl)c1[c]cccc1 + [H]             472
cyclopropyl        ClC(c1ccccc1)C1CC1          ClC(c1[c]cccc1)C1CC1 + [H]          473
dimethylphosphino  CP(C)C(Cl)c1ccccc1          CP(C)C(Cl)c1[c]cccc1 + [H]          474

Deprotonation enthalpy

substituent      molecule                     product                          deprotonation enthalpy (kJ/mol)
fluoro           O=C(CF)Cc1ccccc1             O=C([CH-]c1ccccc1)CF             1437
carbamoyl        NC(=O)CC(=O)Cc1ccccc1        NC(=O)CC(=O)[CH-]c1ccccc1        1409
methoxycarbonyl  COC(=O)CC(=O)Cc1ccccc1       COC(=O)CC(=O)[CH-]c1ccccc1       1443
carboxy          O=C(O)CC(=O)Cc1ccccc1        O=C(O)CC(=O)[CH-]c1ccccc1        1372
silyl            O=C(C[SiH3])Cc1ccccc1        O=C([CH-]c1ccccc1)C[SiH3]        1445
acetoxy          CC(=O)OCC(=O)Cc1ccccc1       CC(=O)OCC(=O)[CH-]c1ccccc1       1441
methoxy          COCC(=O)Cc1ccccc1            COCC(=O)[CH-]c1ccccc1            1454
isopropyl        CC(C)CC(=O)Cc1ccccc1         CC(C)CC(=O)[CH-]c1ccccc1         1464
ethynyl          C#CCC(=O)Cc1ccccc1           C#CCC(=O)[CH-]c1ccccc1           1449
methylsulfonyl   CS(=O)(=O)CC(=O)Cc1ccccc1    CS(=O)(=O)CC(=O)[CH-]c1ccccc1    1406
mercapto         O=C(CS)Cc1ccccc1             O=C([CH-]c1ccccc1)CS             1431
benzyl           O=C(CCc1ccccc1)Cc1ccccc1     O=C([CH-]c1ccccc1)CCc1ccccc1     1454
phenyl           O=C(Cc1ccccc1)Cc1ccccc1      O=C([CH-]c1ccccc1)Cc1ccccc1      1450
dimethylamino    CN(C)CC(=O)Cc1ccccc1         CN(C)CC(=O)[CH-]c1ccccc1         1460
tert-butyl       CC(C)(C)CC(=O)Cc1ccccc1      CC(C)(C)CC(=O)[CH-]c1ccccc1      1456
acetamido        CC(=O)NCC(=O)Cc1ccccc1       CC(=O)NCC(=O)[CH-]c1ccccc1       1420
amino            NCC(=O)Cc1ccccc1             NCC(=O)[CH-]c1ccccc1             1450
formyl           O=CCC(=O)Cc1ccccc1           O=CCC(=O)[CH-]c1ccccc1           1425
trifluoromethyl  O=C(Cc1ccccc1)CC(F)(F)F      O=C([CH-]c1ccccc1)CC(F)(F)F      1426
H                CC(=O)Cc1ccccc1              CC(=O)[CH-]c1ccccc1              1464
acetyl           CC(=O)CC(=O)Cc1ccccc1        CC(=O)CC(=O)[CH-]c1ccccc1        1430
hydroxymethyl    O=C(CCO)Cc1ccccc1            O=C([CH-]c1ccccc1)CCO            1449
cyclopropyl      O=C(Cc1ccccc1)CC1CC1         O=C([CH-]c1ccccc1)CC1CC1         1460
cyano            N#CCC(=O)Cc1ccccc1           N#CCC(=O)[CH-]c1ccccc1           1414
bromo            O=C(CBr)Cc1ccccc1            O=C([CH-]c1ccccc1)CBr            1429
methylthio       CSCC(=O)Cc1ccccc1            CSCC(=O)[CH-]c1ccccc1            1448
hydroxy          O=C(CO)Cc1ccccc1             O=C([CH-]c1ccccc1)CO             1429
aminomethyl      NCCC(=O)Cc1ccccc1            NCCC(=O)[CH-]c1ccccc1            1465
methyl           CCC(=O)Cc1ccccc1             CCC(=O)[CH-]c1ccccc1             1464
nitro            O=C(Cc1ccccc1)C[N+](=O)[O-]  O=C([CH-]c1ccccc1)C[N+](=O)[O-]  1404
vinyl            C=CCC(=O)Cc1ccccc1           C=CCC(=O)[CH-]c1ccccc1           1452
ethyl            CCCC(=O)Cc1ccccc1            CCCC(=O)[CH-]c1ccccc1            1464
chloro           O=C(CCl)Cc1ccccc1            O=C([CH-]c1ccccc1)CCl            1435